## Reaction energies (calculated, gas phase, 298.15 K, ±0.7 kcal/mol)

{"reaction": "NCCC(=O)CC(Cl)CC(F)(F)F → NCCC(=O)C=CCC(F)(F)F + Cl", "type": "reverse of the addition of hydrogen chloride to the C=C bond", "heat_of_reaction_kcal_per_mol": 12.4, "delta_g_kcal_per_mol": 1.2}